Conformers (computed, gas phase, atoms numbered as in the SMILES, hydrogens last, ±0.1 kcal/mol):

**O[C@@H]1CCC[C@H](N[C@@H]2CCc3cnccc3C2)CC1**

conformer  shape                                                   ΔE (kcal/mol)
1          H20-O1-C2-C3 -50°; C5-C6-N7-C8 57°; C6-N7-C8-C9 178°    0.00
2          H20-O1-C2-C3 -176°; C5-C6-N7-C8 54°; C6-N7-C8-C9 -174°  0.11
3          H20-O1-C2-C3 52°; C5-C6-N7-C8 177°; C6-N7-C8-C9 -59°    0.15
4          H20-O1-C2-C3 176°; C5-C6-N7-C8 176°; C6-N7-C8-C9 -58°   0.27
5          H20-O1-C2-C3 -52°; C5-C6-N7-C8 50°; C6-N7-C8-C9 -177°   0.43

**O[C@@H]1CCC[C@H](N[C@H]2CCc3cnccc3C2)CC1**

conformer  shape                                                   ΔE (kcal/mol)
1          H20-O1-C2-C3 180°; C5-C6-N7-C8 58°; C6-N7-C8-C9 59°     0.00
2          H20-O1-C2-C3 -49°; C5-C6-N7-C8 59°; C6-N7-C8-C9 59°     0.14
3          H20-O1-C2-C3 -51°; C5-C6-N7-C8 165°; C6-N7-C8-C9 -177°  0.51
4          H20-O1-C2-C3 175°; C5-C6-N7-C8 83°; C6-N7-C8-C9 75°     0.76
5          H20-O1-C2-C3 -49°; C5-C6-N7-C8 -180°; C6-N7-C8-C9 178°  0.94

**O[C@@H]1CCC[C@@H](OC(F)(F)F)S1**

conformer  shape                                                                                         ΔE (kcal/mol)
1          H13-O1-C2-C3 175°; C5-C6-O7-C8 -130°; C6-O7-C8-F9 -178°; O1 on C2 axial; O7 on C6 equatorial  0.00
2          H13-O1-C2-C3 175°; C5-C6-O7-C8 42°; C6-O7-C8-F9 167°; O1 on C2 axial; O7 on C6 equatorial     2.77
3          H13-O1-C2-C3 176°; C5-C6-O7-C8 75°; C6-O7-C8-F9 -48°; O1 on C2 axial; O7 on C6 equatorial     3.30
4          H13-O1-C2-C3 -56°; C5-C6-O7-C8 -117°; C6-O7-C8-F9 59°; O1 on C2 axial; O7 on C6 equatorial    3.36
5          H13-O1-C2-C3 175°; C5-C6-O7-C8 -114°; C6-O7-C8-F9 59°                                         4.09

**O[C@@H]1CCC[C@H](OC(F)(F)F)S1**

conformer  shape                                                                                                                ΔE (kcal/mol)
1          H13-O1-C2-C3 81°; C5-C6-O7-C8 131°; C6-O7-C8-F9 59°; O1 on C2 axial; O7 on C6 axial; hydrogen bond O1-H···O7 2.20 Å  0.00
2          H13-O1-C2-C3 84°; C5-C6-O7-C8 70°; C6-O7-C8-F9 -80°; O1 on C2 axial; O7 on C6 axial; hydrogen bond O1-H···O7 2.17 Å  1.07
3          H13-O1-C2-C3 -176°; C5-C6-O7-C8 130°; C6-O7-C8-F9 58°; O1 on C2 equatorial; O7 on C6 equatorial                      3.64
4          H13-O1-C2-C3 173°; C5-C6-O7-C8 142°; C6-O7-C8-F9 58°                                                                 5.10
5          H13-O1-C2-C3 -72°; C5-C6-O7-C8 121°; C6-O7-C8-F9 60°; O1 on C2 equatorial; O7 on C6 equatorial                       6.18